Geometry (calculated, isolated molecules, Å, at the energy minimum)

20
C6H11NOS
H 2.0091 -0.6059 0.4065
C 0.0101 -1.1959 1.0771
C -0.1465 -2.2372 0.0063
H -0.9529 -0.7327 1.2756
O -1.4756 0.4439 -1.1248
C 0.2672 -3.4963 0.1364
H 0.1523 3.5937 -1.3105
N 0.9713 1.0930 0.5826
H -0.5774 2.7157 -2.6831
H -0.9116 1.2659 1.5989
H -0.0962 2.7827 1.1616
H 0.1431 -4.2129 -0.6626
H -0.6129 -1.8943 -0.9086
S -1.3162 1.8380 -0.6407
H 0.7325 -3.8446 1.0499
H 0.7730 1.9746 -1.7681
C -0.1030 2.6139 -1.7108
C -0.2744 1.7513 0.8574
H 0.3672 -1.6748 1.9931
C 1.0408 -0.1782 0.6638
SMILES: C=CC/C=N\C[S@@](C)=O

32
C11H14N4O2S
H 1.5846 2.4644 -1.9468
C 0.7056 1.1381 -0.4973
O -2.9071 4.4432 -2.1004
C 2.0391 -2.7787 1.4466
N 1.1143 -1.9639 -0.4030
H 1.7792 -5.6472 1.0679
H 0.1638 -6.2087 0.5905
C 1.2373 -3.0842 0.3721
H 3.0069 -0.8240 1.9972
H -2.6465 5.8530 -0.1001
C -1.5609 1.6624 0.1470
O -4.0961 3.0123 -0.4283
C -0.4411 0.8531 0.2542
H 2.5737 0.5456 -1.0530
H -2.4527 1.4373 0.7140
C 2.3918 -1.3987 1.3271
H 0.3433 -5.0735 1.9279
C 0.7043 2.2454 -1.3561
C 0.7308 -5.3549 0.9509
C 1.8139 -0.9200 0.1862
H 0.7297 -4.5224 -0.9222
N -2.7368 4.9393 0.3192
C -0.4146 3.0519 -1.4601
H -0.4237 3.8945 -2.1362
H 0.4553 -1.8574 -1.1533
H 2.3424 -3.4579 2.2227
N 0.5441 -4.2461 0.0308
H -0.4451 0.0010 0.9191
C -1.5481 2.7609 -0.7057
N 1.8414 0.3528 -0.3919
S -2.9629 3.7823 -0.8344
H -3.4662 4.9000 1.0155
SMILES: CNc1ccc(Nc2ccc(S(N)(=O)=O)cc2)[nH]1

17
C4H11BO
H 1.3331 2.3388 1.9086
O 0.6790 0.6003 0.9951
C -0.0991 1.2502 0.0053
H -0.9795 -3.2495 -1.2884
C 0.8285 1.3970 2.1455
H 0.4849 -2.7314 -0.4834
H 0.3751 2.2002 -0.2675
H -1.7265 -1.0670 0.0315
C -0.2511 -2.4423 -1.2475
C -0.2031 0.2995 -1.1674
H -0.1420 1.6252 2.5966
H 1.4308 0.8380 2.8557
H 0.2944 -2.3808 -2.1888
B -0.8083 -1.0816 -0.7376
H 0.7666 0.2003 -1.6584
H -0.8886 0.7306 -1.9092
H -1.0942 1.4726 0.4100
SMILES: CBCCOC

51
C20H27NO3
H 2.2545 0.5976 1.3266
H -2.1155 2.2503 0.1171
C 1.9146 -2.3294 -3.5182
C 0.4415 2.0755 3.7655
C -0.9287 1.6739 1.8034
C 1.3957 1.0131 1.8374
H -2.6773 -2.3326 -2.1616
H -2.9621 2.3350 1.6727
C 1.0697 -3.5809 -3.3192
C -0.7828 2.1499 3.0953
H 0.9423 -1.1677 0.2913
C 1.6947 2.5866 5.7149
N 0.0235 0.6278 -0.1567
C -1.9177 -1.6879 -1.7222
H 1.4636 -4.1523 -2.4723
C 1.8477 -1.4321 -2.2875
O -2.7363 0.9677 -4.2014
O 0.4555 2.5964 5.0231
H 1.1099 4.2575 6.9251
C 0.4822 -0.5167 -0.4645
H -0.0164 0.8979 -2.6526
C 1.4678 3.2388 7.0556
O -3.1110 -1.2340 -4.3201
H -0.7884 -2.6794 -3.9193
C 0.1788 1.0799 1.1731
H 2.3996 3.2662 7.6182
H 2.9549 -2.5930 -3.7139
C -0.3793 -3.2006 -3.0494
H -1.6197 2.6035 3.6087
H -0.3015 -2.9270 -0.9260
H 2.3430 -1.9492 -1.4585
H 1.1332 -4.2266 -4.1959
C -2.2432 1.7680 1.0856
H 2.0430 1.5567 5.8337
C -0.5220 -2.3191 -1.8091
H -2.1498 0.4784 -1.8376
C -2.6304 -0.2967 -3.7351
H -0.9967 -4.0906 -2.9137
H 2.4017 -0.5048 -2.4525
C -1.8209 -0.3432 -2.4711
C 0.4156 -1.0880 -1.8549
H 2.4423 3.1348 5.1349
H -0.1114 -0.4127 -3.8332
H -2.1900 -1.5017 -0.6836
H 2.5047 1.4584 3.6157
C -0.3191 -0.1358 -2.7988
H -2.6597 0.7775 0.8964
C 1.5416 1.5100 3.1331
H 0.7302 2.6831 7.6304
H -3.2289 0.9078 -5.0296
H 1.5572 -1.7905 -4.3994
SMILES: CCOc1ccc(/N=C/[C@@]23CCCC[C@@H]2C[C@H](C(=O)O)C3)c(C)c1

51
C20H27NO3
C 0.1364 0.6481 -2.1162
H 0.2911 -4.2909 1.1992
H 0.1073 -2.4467 3.6221
H -0.7045 -0.2183 0.7093
C 0.9562 -1.5765 0.4578
H 1.6885 0.4434 0.0291
C -3.0947 -1.1583 -1.3055
C 0.7658 -3.6626 1.9591
O 2.4027 0.8106 3.2428
C -2.1138 -0.0669 -1.6163
H -1.4620 6.7005 -2.7397
H -2.9094 -2.0267 -1.9367
H -1.5880 -2.5396 1.0921
C -1.0946 -1.9908 1.9000
H -2.5551 6.0309 -1.5212
C -0.7480 -0.3648 -1.7738
H 1.3555 -4.3311 2.5901
C 2.5979 -1.8732 2.2130
C 0.4055 -2.1961 -0.8186
H 0.3081 -0.3826 2.1282
H 3.4447 -2.4668 2.5550
C 3.0405 -0.6445 1.4097
H 2.0521 -1.5439 3.0956
H 4.0631 -0.7448 1.0496
H -1.8803 -1.4993 2.4756
H 1.1719 0.4027 -2.3045
O 3.6728 1.6205 1.5896
C -0.2900 1.9702 -2.2520
C -0.3281 -2.9777 2.7722
C -0.1553 -0.9428 1.3109
H -4.1150 -0.8138 -1.4603
H 2.3323 -3.2112 0.5664
N -0.3305 -1.7153 -1.7393
H -3.0023 -1.4878 -0.2697
C 2.0821 -0.5596 0.1836
O -2.1671 3.5218 -2.1416
H -1.0036 -3.7287 3.1840
C -2.0989 5.8526 -2.4926
H -3.5709 1.5056 -1.6081
C -2.5279 1.2494 -1.7388
C -1.6297 2.2733 -2.0471
H -0.4900 4.6443 -1.7154
H 2.6289 -0.8353 -0.7186
H 3.5585 2.4084 2.1357
C 2.9883 0.6321 2.2061
H 0.4261 2.7302 -2.5234
C 1.6926 -2.6651 1.2700
H -0.8205 4.3944 -3.4376
H 0.6833 -3.2418 -0.9664
C -1.2840 4.5836 -2.4653
H -2.8882 5.7808 -3.2376
SMILES: CCOc1ccc(/N=C\[C@@]23CCCC[C@@H]2C[C@H](C(=O)O)C3)c(C)c1

51
C20H27NO3
H 3.5115 2.9400 2.4362
C 2.8445 3.6323 2.9578
C -0.1846 -1.2739 -1.3205
H 0.5755 1.8104 -0.9149
H 0.3395 -3.1934 -2.0244
H -2.4536 -2.8563 -0.8853
H -3.2295 0.8090 1.7436
H 0.9469 -0.6841 0.4577
O -0.2155 1.1550 -4.5749
H 0.2716 -2.6375 1.8198
H 0.8243 0.3786 -2.4143
C -1.0349 -2.2824 -3.3727
H -1.1362 -1.7796 1.2332
C -0.9939 0.0921 -4.2734
O 1.6729 2.9478 3.3718
H 2.5759 4.4344 2.2644
C 0.5836 -1.5822 -0.0361
C -0.2929 -2.3971 0.9178
H 2.0873 2.9132 0.6667
C -0.1691 -1.0643 -3.7594
C 0.3544 1.7722 0.1422
H -0.8134 1.8420 -4.8951
C -0.8238 -3.6817 0.2792
H 1.4614 -2.1736 -0.3178
C -2.4173 0.5371 2.4163
N -1.7058 0.5405 -0.3322
C -1.1280 1.1391 1.9388
H 1.5999 -1.1977 -2.5044
H -2.3734 -0.5524 2.4393
C -0.7882 1.1101 0.5737
C -0.5960 -2.6242 -1.9492
H -2.6501 0.8843 3.4208
C -0.2596 1.7515 2.8295
C -1.5291 -3.4168 -1.0532
C 3.5033 4.1881 4.1953
H 4.4113 4.7243 3.9244
C -1.4380 -0.4246 -1.1206
H -1.4981 -4.1878 0.9713
H 3.7644 3.3847 4.8808
C 0.6345 -0.6883 -2.4832
H -0.8855 -3.1194 -4.0525
H 0.5276 -1.2983 -4.5650
H -2.2622 -0.6823 -1.7849
C 1.2109 2.4069 1.0404
H -1.8114 -4.3590 -1.5270
H -2.0893 -2.0131 -3.4217
H -0.4920 1.7753 3.8859
C 0.9109 2.3771 2.3972
H 0.0140 -4.3623 0.0992
O -2.1869 0.1114 -4.4269
H 2.8320 4.8749 4.7062
SMILES: CCOc1ccc(/N=C\[C@@]23CCCC[C@H]2C[C@@H](C(=O)O)C3)c(C)c1